**Computed tautomeric equilibria (gas phase, 298.15 K, from a machine-learned potential, ±1.7 kJ/mol)**

| tautomer A | tautomer B | ΔH (A to B) (kJ/mol) | ΔG (A to B) (kJ/mol) | B at equilibrium (%) |
| --- | --- | --- | --- | --- |
| CC(=O)C1COC(C)C1 | CC(O)=C1COC(C)C1 | 39.9 | 40.5 | <1 |
| CC(=O)C1COC(C)C1 | C=C(O)C1COC(C)C1 | 47.1 | 50.1 | <1 |
| CCCC(=O)N=CCO | CCC=C(O)N=CCO | 55.4 | 55.7 | <1 |